## Conformers, computed (isolated molecules, atoms numbered as in the SMILES, hydrogens last, ±0.1 kcal/mol)

### CC(=O)NCOC(=S)CC(N)=O

conformer,shape,relative energy (kcal/mol)
1,C1-C2-N4-C5 172°; C2-N4-C5-O6 -67°; N4-C5-O6-C7 -68°; C5-O6-C7-S8 -7°; O6-C7-C9-C10 -76°,0.00
2,C1-C2-N4-C5 161°; C2-N4-C5-O6 -73°; N4-C5-O6-C7 -70°; C5-O6-C7-S8 -12°; O6-C7-C9-C10 -75°,2.52
3,C1-C2-N4-C5 171°; C2-N4-C5-O6 -84°; N4-C5-O6-C7 -174°; C5-O6-C7-S8 -5°; O6-C7-C9-C10 -82°,5.25
4,C1-C2-N4-C5 175°; C2-N4-C5-O6 -86°; N4-C5-O6-C7 -170°; C5-O6-C7-S8 -6°; O6-C7-C9-C10 -79°,5.33

### CC(=O)Nc1ccc2cccc(CO)c2c1

conformer,shape,relative energy (kcal/mol)
1,C1-C2-N4-C5 -177°; C2-N4-C5-C6 -3°; C11-C12-C13-O14 117°; C12-C13-O14-H28 -50°,0.00
2,C1-C2-N4-C5 -180°; C2-N4-C5-C6 -171°; C11-C12-C13-O14 105°; C12-C13-O14-H28 67°,0.45
3,C1-C2-N4-C5 -176°; C2-N4-C5-C6 176°; C11-C12-C13-O14 -5°; C12-C13-O14-H28 -69°,0.55
4,C1-C2-N4-C5 -177°; C2-N4-C5-C6 179°; C11-C12-C13-O14 0°; C12-C13-O14-H28 -179°,0.56

### O=C(C[SiH3])CCCl

conformer,shape,relative energy (kcal/mol)
1,O1-C2-C3-Si4 87°; O1-C2-C5-C6 -5°; C2-C5-C6-Cl7 180°,0.00
2,O1-C2-C3-Si4 -92°; O1-C2-C5-C6 30°; C2-C5-C6-Cl7 71°,0.00
3,O1-C2-C3-Si4 -100°; O1-C2-C5-C6 -61°; C2-C5-C6-Cl7 -67°,0.71
4,O1-C2-C3-Si4 -1°; O1-C2-C5-C6 0°; C2-C5-C6-Cl7 -180°,1.03
5,O1-C2-C3-Si4 -10°; O1-C2-C5-C6 -25°; C2-C5-C6-Cl7 -72°,1.37

16
O=C(C[SiH3])CCCl conformer 1, 0.00 kcal/mol
O 1.7224 0.6708 0.2243
C 0.5624 0.5418 -0.1065
C 0.1664 0.2672 -1.5280
Si 0.1909 -1.5818 -1.8942
C -0.5607 0.6141 0.9064
C -0.0361 0.7380 2.3176
Cl -1.3949 0.8281 3.4735
H 0.8823 0.7488 -2.1935
H -0.8356 0.6446 -1.7365
H -0.2677 -1.8037 -3.2772
H -0.7214 -2.2751 -0.9632
H 1.5554 -2.1065 -1.7236
H -1.1945 1.4683 0.6572
H -1.1918 -0.2715 0.8027
H 0.5663 -0.1197 2.5970
H 0.5566 1.6366 2.4441

16
O=C(C[SiH3])CCCl conformer 2, 0.00 kcal/mol
O -1.7337 -0.8825 -0.0509
C -0.5503 -0.7233 0.1521
C -0.0050 -0.4249 1.5140
Si 0.1104 1.4366 1.8117
C 0.4550 -0.8181 -0.9855
C -0.1435 -0.4040 -2.3080
Cl -0.4225 1.3627 -2.3256
H 0.9961 -0.8435 1.6332
H -0.6717 -0.8446 2.2665
H -1.2239 2.0441 1.6862
H 1.0330 2.0423 0.8338
H 0.6364 1.6488 3.1730
H 0.7650 -1.8669 -1.0405
H 1.3450 -0.2298 -0.7623
H -1.1094 -0.8739 -2.4594
H 0.5193 -0.6231 -3.1383

16
O=C(C[SiH3])CCCl conformer 3, 0.71 kcal/mol
O 1.4403 -1.0324 0.9203
C 0.5337 -0.3833 0.4456
C -0.8856 -0.5282 0.8975
Si -1.8964 -1.5967 -0.2803
C 0.8240 0.6107 -0.6713
C 1.7790 1.6805 -0.1864
Cl 1.0014 2.6915 1.0706
H -1.3596 0.4542 0.9471
H -0.9005 -0.9914 1.8834
H -1.3555 -2.9665 -0.3025
H -3.2982 -1.6160 0.1736
H -1.8348 -1.0290 -1.6422
H -0.0883 1.0619 -1.0582
H 1.3115 0.0607 -1.4790
H 2.0723 2.3512 -0.9868
H 2.6568 1.2328 0.2687

16
O=C(C[SiH3])CCCl conformer 4, 1.03 kcal/mol
O -0.0182 -1.2992 0.5578
C 0.0114 -0.1681 0.1177
C -0.4656 0.1442 -1.2788
Si -1.0517 -1.4027 -2.1752
C 0.5278 0.9845 0.9491
C 0.9675 0.5386 2.3244
Cl 1.5648 1.9374 3.2606
H -1.2668 0.8863 -1.2207
H 0.3415 0.6342 -1.8306
H 0.0502 -2.3700 -2.3037
H -2.1902 -2.0066 -1.4650
H -1.4928 -0.9993 -3.5262
H -0.2548 1.7426 1.0209
H 1.3545 1.4572 0.4143
H 0.1471 0.1034 2.8841
H 1.7754 -0.1825 2.2713

### O=C1N[C@H](C2CC2)[C@H]1[C@H]1CO1

conformer,shape,relative energy (kcal/mol)
1,N3-C4-C5-C6 95°; C4-C8-C9-C10 -156°,0.00
2,N3-C4-C5-C6 -143°; C4-C8-C9-C10 -157°,0.74
3,N3-C4-C5-C6 165°; C4-C8-C9-C10 -94°,2.01

### O=C1N[C@H](C2CC2)[C@@H]1[C@H]1CO1

conformer,shape,relative energy (kcal/mol)
1,N3-C4-C5-C6 162°; C4-C8-C9-C10 -134°,0.00
2,N3-C4-C5-C6 41°; C4-C8-C9-C10 -141°,1.43
3,N3-C4-C5-C6 164°; C4-C8-C9-C10 89°,3.24

### O=C1N[C@H](C2CC2)[C@@H]1[C@@H]1CO1

conformer,shape,relative energy (kcal/mol)
1,N3-C4-C5-C6 166°; C4-C8-C9-C10 156°,0.00
2,N3-C4-C5-C6 44°; C4-C8-C9-C10 153°,0.14
3,N3-C4-C5-C6 156°; C4-C8-C9-C10 39°,1.55
4,N3-C4-C5-C6 -61°; C4-C8-C9-C10 158°,3.78